**Calculated proton affinities (isolated molecules, 298.15 K, machine-learned potential, ±0.5 kcal/mol)**

CCCC(=O)OCN(C)C:

{"ion_formed": "CCCC(=O)OC[NH+](C)C", "atom": "N", "proton_affinity_kcal_per_mol": 226.4}

NCC(CO)B(O)O:

{"ion_formed": "[NH3+]CC(CO)B(O)O", "atom": "N", "proton_affinity_kcal_per_mol": 228.6}
{"ion_formed": "NCC(C[OH2+])B(O)O", "atom": "O", "proton_affinity_kcal_per_mol": 201.2}
{"ion_formed": "NCC(CO)B(O)[OH2+]", "atom": "O", "proton_affinity_kcal_per_mol": 186.6}

N#CC(CCl)C(=O)NC[N+](=O)[O-]:

{"ion_formed": "N#CC(CCl)C(=[OH+])NC[N+](=O)[O-]", "atom": "O", "proton_affinity_kcal_per_mol": 191.2}
{"ion_formed": "[NH+]#CC(CCl)C(=O)NC[N+](=O)[O-]", "atom": "N", "proton_affinity_kcal_per_mol": 183.0}

OC1CCC1:

{"ion_formed": "[OH2+]C1CCC1", "atom": "O", "proton_affinity_kcal_per_mol": 188.4}